Electron affinities of radicals (computed, gas phase, 298.15 K, machine-learned potential, ±0.4 kcal/mol):

radical: anion, electron affinity (kcal/mol)
- CSCC=CC([O])=O: CSCC=CC(=O)[O-], 84.0
- CSCC=CCC[O]: CSCC=CCC[O-], 52.3
- CSCC=CC[NH]: CSCC=CC[NH-], 25.3
- CSCC=CC[O]: CSCC=CC[O-], 49.9
- CSCC=C[NH]: CSCC=C[NH-], 35.5
- CSCC=C[O]: CSCC=C[O-], 48.1